**Effects of one substituent (computed, gas phase, 298.15 K, machine-learned potential, ±2 kJ/mol)**

**Bond dissociation enthalpy**

substituent	molecule	product	bond dissociation enthalpy (kJ/mol)
H	CC(CO)C(F)(F)F	CC(C[O])C(F)(F)F + [H]	440.8
4-aminophenyl	Nc1ccc(CC(CO)C(F)(F)F)cc1	Nc1ccc(CC(C[O])C(F)(F)F)cc1 + [H]	441.2
benzyl	OCC(CCc1ccccc1)C(F)(F)F	[O]CC(CCc1ccccc1)C(F)(F)F + [H]	441.4
2-hydroxyethyl	OCCCC(CO)C(F)(F)F	[O]CC(CCCO)C(F)(F)F + [H]	444.2
trifluoromethoxy	OCC(COC(F)(F)F)C(F)(F)F	[O]CC(COC(F)(F)F)C(F)(F)F + [H]	444.3
amino	NCC(CO)C(F)(F)F	NCC(C[O])C(F)(F)F + [H]	448.3

substituent	molecule	product	bond dissociation enthalpy (kJ/mol)
phenyl	Clc1cc(-c2ccccc2)on1	Clc1[c]c(-c2ccccc2)on1 + [H]	511.6
cyclopropyl	Clc1cc(C2CC2)on1	Clc1[c]c(C2CC2)on1 + [H]	511.7
hydroxymethyl	OCc1cc(Cl)no1	OCc1[c]c(Cl)no1 + [H]	512.2
isopropyl	CC(C)c1cc(Cl)no1	CC(C)c1[c]c(Cl)no1 + [H]	512.4
ethyl	CCc1cc(Cl)no1	CCc1[c]c(Cl)no1 + [H]	512.5
aminomethyl	NCc1cc(Cl)no1	NCc1[c]c(Cl)no1 + [H]	512.6
dimethylamino	CN(C)c1cc(Cl)no1	CN(C)c1[c]c(Cl)no1 + [H]	513.1
H	Clc1ccon1	Clc1[c]con1 + [H]	513.8
benzyl	Clc1cc(Cc2ccccc2)on1	Clc1[c]c(Cc2ccccc2)on1 + [H]	514.6
methoxy	COc1cc(Cl)no1	COc1[c]c(Cl)no1 + [H]	514.9
amino	Nc1cc(Cl)no1	Nc1[c]c(Cl)no1 + [H]	515.1
ethynyl	C#Cc1cc(Cl)no1	C#Cc1[c]c(Cl)no1 + [H]	515.3
methylthio	CSc1cc(Cl)no1	CSc1[c]c(Cl)no1 + [H]	515.6
acetoxy	CC(=O)Oc1cc(Cl)no1	CC(=O)Oc1[c]c(Cl)no1 + [H]	516.1
bromo	Clc1cc(Br)on1	Clc1[c]c(Br)on1 + [H]	517.3
chloro	Clc1cc(Cl)on1	Clc1[c]c(Cl)on1 + [H]	517.7
formyl	O=Cc1cc(Cl)no1	O=Cc1[c]c(Cl)no1 + [H]	517.8
carbamoyl	NC(=O)c1cc(Cl)no1	NC(=O)c1[c]c(Cl)no1 + [H]	518.9
hydroxy	Oc1cc(Cl)no1	Oc1[c]c(Cl)no1 + [H]	519.0
fluoro	Fc1cc(Cl)no1	Fc1[c]c(Cl)no1 + [H]	520.0

**Deprotonation enthalpy**

substituent	molecule	product	deprotonation enthalpy (kJ/mol)
nitro	CS(=O)(=O)CC(N)C[N+](=O)[O-]	CS(=O)(=O)[CH-]C(N)C[N+](=O)[O-]	1478.2
cyano	CS(=O)(=O)CC(N)CC#N	CS(=O)(=O)[CH-]C(N)CC#N	1485.6
acetamido	CC(=O)NCC(N)CS(C)(=O)=O	CC(=O)NCC(N)[CH-]S(C)(=O)=O	1492.3
chloro	CS(=O)(=O)CC(N)CCl	CS(=O)(=O)[CH-]C(N)CCl	1496.5
trifluoromethyl	CS(=O)(=O)CC(N)CC(F)(F)F	CS(=O)(=O)[CH-]C(N)CC(F)(F)F	1496.8
hydroxymethyl	CS(=O)(=O)CC(N)CCO	CS(=O)(=O)[CH-]C(N)CCO	1500.9
formyl	CS(=O)(=O)CC(N)CC=O	CS(=O)(=O)[CH-]C(N)CC=O	1505.1
mercapto	CS(=O)(=O)CC(N)CS	CS(=O)(=O)[CH-]C(N)CS	1505.2
fluoro	CS(=O)(=O)CC(N)CF	CS(=O)(=O)[CH-]C(N)CF	1506.4
methoxycarbonyl	COC(=O)CC(N)CS(C)(=O)=O	COC(=O)CC(N)[CH-]S(C)(=O)=O	1512.4
ethynyl	C#CCC(N)CS(C)(=O)=O	C#CCC(N)[CH-]S(C)(=O)=O	1513.0
methylthio	CSCC(N)CS(C)(=O)=O	CSCC(N)[CH-]S(C)(=O)=O	1513.3
aminomethyl	CS(=O)(=O)CC(N)CCN	CS(=O)(=O)[CH-]C(N)CCN	1517.0
tert-butyl	CC(C)(C)CC(N)CS(C)(=O)=O	CC(C)(C)CC(N)[CH-]S(C)(=O)=O	1518.1
ethyl	CCCC(N)CS(C)(=O)=O	CCCC(N)[CH-]S(C)(=O)=O	1520.6
dimethylamino	CN(C)CC(N)CS(C)(=O)=O	CN(C)CC(N)[CH-]S(C)(=O)=O	1521.6
methoxy	COCC(N)CS(C)(=O)=O	COCC(N)[CH-]S(C)(=O)=O	1523.8
vinyl	C=CCC(N)CS(C)(=O)=O	C=CCC(N)[CH-]S(C)(=O)=O	1526.6
methyl	CCC(N)CS(C)(=O)=O	CCC(N)[CH-]S(C)(=O)=O	1527.6
H	CC(N)CS(C)(=O)=O	CC(N)[CH-]S(C)(=O)=O	1531.5